## Computed isomers (gas phase, 298.15 K)

### C12H22O3 (±0.7 kcal/mol)

| isomer | relative enthalpy (kcal/mol) |
| --- | --- |
| CC(C)(C)CC(=O)OC(=O)CC(C)(C)C | 0.0 |
| CC(=O)CC[C@@H](CC(C)(C)C)OC(C)=O | 4.2 |
| CC(=O)CCC(=O)O[C@@H](C)CC(C)(C)C | 4.3 |
| C[C@@H]1CC[C@@]2(CCO)CCOC[C@@]2(O)C1 | 23.3 |

### C12H17ClN2O3S (±0.3 kcal/mol)

| isomer | relative enthalpy (kcal/mol) |
| --- | --- |
| COC(=O)[C@@H]1CC[C@@H]1NC(=O)[C@]12CN[C@@]1(Cl)CSC2 | 0.0 |
| COC(=O)[C@@H]1CC[C@@H]1NC(=O)[C@@]12CN[C@]1(Cl)CSC2 | 0.4 |
| COC(=O)[C@@H]1CC[C@@H]1NC(=O)[C@]12CN[C@]1(Cl)CSC2 | 22.2 |
| COC(=O)[C@@H]1CC[C@@H]1NC(=O)[C@@]12CN[C@@]1(Cl)CSC2 | 22.7 |

### C12H20N6O2S2 (±0.3 kcal/mol)

| isomer | relative enthalpy (kcal/mol) |
| --- | --- |
| CS[C@@]1(NO)C[C@H](C(=O)[C@H](CS)Nc2ccncn2)NCN1 | 0.0 |
| CS[C@@]1(NO)C[C@@H](C(=O)[C@@H](CS)Nc2ccncn2)NCN1 | 0.6 |
| CS[C@@]1(NO)C[C@@H](C(=O)[C@H](CS)Nc2ccncn2)NCN1 | 1.5 |
| CS[C@@]1(NO)C[C@H](C(=O)[C@@H](CS)Nc2ccncn2)NCN1 | 5.4 |